**Geometry (calculated, gas phase, Å, at the energy minimum)**

**NCN(C(=O)c1ccno1)c1ccsc1, C9H9N3O2S**

24
C9H9N3O2S
H -1.1127 3.3512 -2.5006
H 1.9471 0.4488 -0.8266
S 0.9729 2.1024 -2.3424
C -1.0340 2.0103 -0.7632
C -0.5932 2.6293 -1.8946
C 0.1822 -3.0305 -0.5916
N -1.0925 -2.2653 -2.2966
N -0.2749 0.3346 0.9273
H 1.7434 1.7684 2.0370
H 0.7995 -3.6624 0.0182
C -0.2812 -1.7933 -0.2833
O -1.0466 -1.3190 -1.2818
H -0.6301 2.0153 2.0714
H -0.2505 -4.1278 -2.5156
O 0.1774 -1.6149 1.9996
C -0.0727 1.0944 -0.2513
C -0.3599 -3.2667 -1.8786
C 1.0737 1.0560 -0.9980
H -2.0039 2.1709 -0.3188
N 1.1855 1.2426 2.6955
H -0.7102 0.4742 2.9471
C -0.0943 -1.0166 0.9708
C -0.1527 1.0491 2.2146
H 1.6277 0.3491 2.8615

Rotational constants (GHz): 0.665, 0.530, 0.340

**CC[P@@H]c1ccco1, C6H9OP**

17
C6H9OP
C 1.1810 -1.1275 -1.9291
C -1.7286 0.8758 0.6272
H 3.1224 -1.7851 -1.2081
H 0.9055 -1.6982 -2.7968
H -2.0574 0.4701 -0.3285
P -0.0982 1.7257 0.4275
C -1.6483 -0.2209 1.6827
O 0.2885 -0.1869 -1.5309
H -2.4450 1.6430 0.9267
C 2.2674 -1.1393 -1.1189
C 2.0310 -0.1258 -0.1388
H -1.3586 0.1875 2.6505
H -0.9111 -0.9741 1.4043
C 0.8207 0.4301 -0.4251
H -2.6094 -0.7191 1.7991
H 2.6696 0.1626 0.6775
H -0.4295 2.4821 -0.7192

Rotational constants (GHz): 3.300, 1.126, 1.051

**CN(C)COc1cccc(O)c1, C9H13NO2**

25
C9H13NO2
C -0.2688 2.8409 1.1143
H -1.6122 -0.6574 2.0164
O -0.0719 -0.6524 0.0110
C -0.3810 0.4813 0.6868
H -0.9585 -2.6935 -1.4714
H -1.4110 3.5730 2.7791
N 0.9424 -1.7820 -1.7777
C -0.2916 -2.3663 -2.2766
H -2.2723 1.3222 3.3595
H 2.6065 -2.2456 -0.6087
C -1.1241 2.7076 2.1965
H 0.7811 1.9003 -0.4784
C -1.2438 0.3287 1.7772
H 1.7215 -0.1137 -0.8648
H -0.0769 4.7226 1.3274
C 0.1113 1.7382 0.3509
H 1.1201 -3.0559 -0.0788
C 0.7538 -0.5229 -1.1616
C 1.6880 -2.7184 -0.9528
H 1.9528 -3.5873 -1.5527
O 0.2497 4.0446 0.7326
H 0.2594 0.1567 -1.8588
H -0.8182 -1.6339 -2.8862
H -0.0514 -3.2254 -2.9006
C -1.6050 1.4386 2.5175

Rotational constants (GHz): 2.139, 0.449, 0.401

**CP(C)C[C@@H](O)c1ccc(C(F)(F)F)cc1, C11H14F3OP**

30
C11H14F3OP
H 3.9236 2.2081 1.3523
C -1.9574 -0.4555 -1.5287
H -0.5935 1.0179 1.0061
C 0.1763 1.7744 1.1476
C 0.2267 -1.0750 -0.6927
C 2.1663 0.5053 -0.4686
C -0.5762 -0.4155 -1.6262
C 2.8721 2.4907 1.3622
F -4.5466 -2.1623 -1.2335
F -4.4726 -1.5363 0.8234
O 2.4152 -1.8481 0.0548
H 3.2473 0.5669 -0.6117
H 2.4237 -1.4767 0.9453
H 0.2335 -2.3377 1.0339
H 2.6739 3.1606 0.5242
H 0.1383 2.4825 0.3180
H 1.6936 1.2105 -1.1568
C -1.7668 -1.8439 0.4335
C -2.5519 -1.1639 -0.4867
C 1.7331 -0.9334 -0.7774
H 2.6732 3.0208 2.2928
H -0.1157 0.1399 -2.4337
H -2.5732 0.0631 -2.2496
H -0.0356 2.3052 2.0756
H 2.0414 -1.1809 -1.7950
C -0.3796 -1.8013 0.3254
H -2.2335 -2.4004 1.2331
P 1.8268 0.9860 1.2881
F -4.6159 -0.0692 -0.7493
C -4.0466 -1.2318 -0.4062

Rotational constants (GHz): 0.951, 0.228, 0.210